Relaxed molecules, computed positions (nm). Atoms in the order of the SMILES, hydrogens last

# NC(=S)C[C@@H]1CO1

atom,x (nm),y (nm),z (nm)
N1,-0.0888,0.1293,0.1239
C2,-0.0585,0.0022,0.1538
S3,-0.1202,-0.0775,0.2838
C4,0.0395,-0.0615,0.0578
C5,-0.0057,-0.0508,-0.0852
C6,0.0892,-0.0240,-0.1929
O7,0.0043,0.0803,-0.1436
H8,-0.0550,0.1713,0.0388
H9,-0.1553,0.1778,0.1814
H10,0.0519,-0.1657,0.0857
H11,0.1358,-0.0110,0.0682
H12,-0.0982,-0.1016,-0.1098
H13,0.0667,-0.0564,-0.2936
H14,0.1941,-0.0124,-0.1685

Bonds of each atom but hydrogen, with their lengths:
N1: C2 0.1340, H8 0.1007, H9 0.1004
C2: N1 0.1340, S3 0.1645, C4 0.1513
S3: C2 0.1645
C4: C2 0.1513, C5 0.1504, H10 0.1086, H11 0.1092
C5: C4 0.1504, C6 0.1460, O7 0.1439, H12 0.1084
C6: C5 0.1460, O7 0.1432, H13 0.1082, H14 0.1083
O7: C5 0.1439, C6 0.1432

# C=C/C=C(\C(=O)[S@@](C)=O)C(F)(F)F

atom,x (nm),y (nm),z (nm)
C1,-0.1707,0.0539,0.2969
C2,-0.1111,0.0008,0.1895
C3,-0.1250,0.0615,0.0587
C4,-0.0722,0.0163,-0.0562
C5,0.0169,-0.1018,-0.0684
O6,0.0022,-0.1927,-0.1456
S7,0.1693,-0.1045,0.0403
C8,0.2780,-0.0945,-0.1032
O9,0.1809,0.0232,0.1137
C10,-0.1021,0.0842,-0.1868
F11,-0.1608,0.2026,-0.1697
F12,0.0112,0.1049,-0.2558
F13,-0.1820,0.0108,-0.2644
H14,-0.2301,0.1440,0.2888
H15,-0.1610,0.0090,0.3946
H16,-0.0525,-0.0895,0.2000
H17,-0.1884,0.1491,0.0534
H18,0.3794,-0.0974,-0.0641
H19,0.2586,-0.1799,-0.1676
H20,0.2595,-0.0003,-0.1544

Bonds of each atom but hydrogen, with their lengths:
C1: C2 0.1338, H14 0.1082, H15 0.1080
C2: C1 0.1338, C3 0.1449, H16 0.1082
C3: C2 0.1449, C4 0.1343, H17 0.1083
C4: C3 0.1343, C5 0.1484, C10 0.1502
C5: C4 0.1484, O6 0.1202, S7 0.1872
O6: C5 0.1202
S7: C5 0.1872, C8 0.1803, O9 0.1477
C8: S7 0.1803, H18 0.1087, H19 0.1087, H20 0.1088
O9: S7 0.1477
C10: C4 0.1502, F11 0.1333, F12 0.1343, F13 0.1334
F11: C10 0.1333
F12: C10 0.1343
F13: C10 0.1334

# CC(=O)/C=C\C=C\[S@@](C)=O

atom,x (nm),y (nm),z (nm)
C1,-0.3185,0.2362,0.0714
C2,-0.2000,0.1430,0.0693
O3,-0.1173,0.1433,0.1582
C4,-0.1929,0.0526,-0.0484
C5,-0.0964,-0.0376,-0.0745
C6,0.0216,-0.0659,0.0051
C7,0.1114,-0.1562,-0.0363
S8,0.2515,-0.1962,0.0642
C9,0.3749,-0.1410,-0.0549
O10,0.2551,-0.1010,0.1771
H11,-0.3176,0.2947,0.1628
H12,-0.4112,0.1793,0.0644
H13,-0.3146,0.3027,-0.0150
H14,-0.2744,0.0614,-0.1192
H15,-0.1066,-0.0958,-0.1655
H16,0.0376,-0.0134,0.0983
H17,0.1005,-0.2141,-0.1275
H18,0.3590,-0.0351,-0.0736
H19,0.4720,-0.1579,-0.0092
H20,0.3659,-0.1993,-0.1464

Bonds of each atom but hydrogen, with their lengths:
C1: C2 0.1508, H11 0.1085, H12 0.1090, H13 0.1091
C2: C1 0.1508, O3 0.1214, C4 0.1486
O3: C2 0.1214
C4: C2 0.1486, C5 0.1346, H14 0.1083
C5: C4 0.1346, C6 0.1451, H15 0.1085
C6: C5 0.1451, C7 0.1339, H16 0.1082
C7: C6 0.1339, S8 0.1770, H17 0.1086
S8: C7 0.1770, C9 0.1802, O10 0.1477
C9: S8 0.1802, H18 0.1087, H19 0.1086, H20 0.1089
O10: S8 0.1477

# C=C[C@@H](OC/C=C/C(=O)O)C(=O)OC

atom,x (nm),y (nm),z (nm)
C1,0.1320,-0.1863,-0.3139
C2,0.1231,-0.0631,-0.2647
C3,0.0259,-0.0221,-0.1577
O4,-0.0525,-0.1321,-0.1196
C5,-0.1741,-0.0952,-0.0564
C6,-0.1518,-0.0357,0.0791
C7,-0.1879,0.0886,0.1111
C8,-0.1576,0.1432,0.2450
O9,-0.0909,0.0892,0.3298
O10,-0.2133,0.2646,0.2623
C11,0.1063,0.0408,-0.0437
O12,0.1358,0.1577,-0.0420
O13,0.1437,-0.0484,0.0477
C14,0.2182,0.0062,0.1575
H15,0.2044,-0.2094,-0.3906
H16,0.0674,-0.2651,-0.2785
H17,0.1882,0.0162,-0.2994
H18,-0.0373,0.0589,-0.1959
H19,-0.2297,-0.0252,-0.1197
H20,-0.2311,-0.1877,-0.0482
H21,-0.1001,-0.0964,0.1524
H22,-0.2385,0.1538,0.0412
H23,-0.1878,0.2938,0.3507
H24,0.3040,0.0617,0.1209
H25,0.2493,-0.0793,0.2164
H26,0.1542,0.0715,0.2164

Bonds of each atom but hydrogen, with their lengths:
C1: C2 0.1330, H15 0.1080, H16 0.1079
C2: C1 0.1330, C3 0.1503, H17 0.1083
C3: C2 0.1503, O4 0.1404, C11 0.1530, H18 0.1096
O4: C3 0.1404, C5 0.1419
C5: O4 0.1419, C6 0.1497, H19 0.1095, H20 0.1090
C6: C5 0.1497, C7 0.1333, H21 0.1083
C7: C6 0.1333, C8 0.1477, H22 0.1082
C8: C7 0.1477, O9 0.1206, O10 0.1347
O9: C8 0.1206
O10: C8 0.1347, H23 0.0965
C11: C3 0.1530, O12 0.1206, O13 0.1331
O12: C11 0.1206
O13: C11 0.1331, C14 0.1435
C14: O13 0.1435, H24 0.1085, H25 0.1084, H26 0.1088

# NCBr

atom,x (nm),y (nm),z (nm)
N1,0.0559,0.0579,0.0527
C2,-0.0501,0.0013,-0.0201
Br3,-0.0130,-0.1802,-0.0983
H4,0.1382,0.0729,-0.0037
H5,0.0809,0.0032,0.1337
H6,-0.1367,-0.0159,0.0423
H7,-0.0752,0.0608,-0.1069

Bonds of each atom but hydrogen, with their lengths:
N1: C2 0.1405, H4 0.1009, H5 0.1009
C2: N1 0.1405, Br3 0.2011, H6 0.1081, H7 0.1082
Br3: C2 0.2011

# COC/C(O)=C\C1CC1

atom,x (nm),y (nm),z (nm)
C1,0.1138,0.1690,0.1697
O2,-0.0254,0.1633,0.1957
C3,-0.0952,0.0941,0.0933
C4,-0.0704,-0.0539,0.1027
O5,-0.0672,-0.1004,0.2310
C6,-0.0579,-0.1379,-0.0002
C7,-0.0621,-0.0971,-0.1431
C8,0.0438,-0.1494,-0.2360
C9,0.0421,-0.0038,-0.1995
H10,0.1595,0.2214,0.2530
H11,0.1331,0.2240,0.0772
H12,0.1570,0.0689,0.1612
H13,-0.2007,0.1144,0.1112
H14,-0.0681,0.1315,-0.0055
H15,-0.0599,-0.0230,0.2881
H16,-0.0478,-0.2434,0.0226
H17,-0.1607,-0.0880,-0.1872
H18,0.1211,-0.2106,-0.1920
H19,0.0147,-0.1772,-0.3361
H20,0.1186,0.0310,-0.1317
H21,0.0117,0.0672,-0.2749

Bonds of each atom but hydrogen, with their lengths:
C1: O2 0.1417, H10 0.1085, H11 0.1093, H12 0.1094
O2: C1 0.1417, C3 0.1419
C3: O2 0.1419, C4 0.1504, H13 0.1089, H14 0.1091
C4: C3 0.1504, O5 0.1365, C6 0.1334
O5: C4 0.1365, H15 0.0965
C6: C4 0.1334, C7 0.1487, H16 0.1084
C7: C6 0.1487, C8 0.1503, C9 0.1508, H17 0.1084
C8: C7 0.1503, C9 0.1501, H18 0.1080, H19 0.1079
C9: C7 0.1508, C8 0.1501, H20 0.1080, H21 0.1079